One bond to hydrogen stretched or pressed: calculated positions (Å) and forces (eV/Å, ±0.009); atoms in the order of the SMILES, hydrogens last

| molecule | bond | relaxed length (Å) | length (Å) | force on H, away from its neighbour (eV/Å) | energy above the relaxed shape (eV) |
| --- | --- | --- | --- | --- | --- |
| C=C/C=C\C=C/C | C5–H13 | 1.082 | 1.407 | -4.726 | 1.038 |

# C=C/C=C\C=C/C

| atom | x (Å) | y (Å) | z (Å) | Fx (eV/Å) | Fy (eV/Å) | Fz (eV/Å) |
| --- | --- | --- | --- | --- | --- | --- |
| C1 | 3.489 | -0.657 | -0.739 | -0.002 | -0.059 | 0.000 |
| C2 | 2.268 | -0.161 | -0.497 | 0.035 | 0.002 | -0.002 |
| C3 | 1.130 | -1.001 | -0.175 | 0.035 | 0.016 | -0.013 |
| C4 | -0.130 | -0.583 | 0.078 | 0.309 | 0.271 | -0.090 |
| C5 | -0.581 | 0.795 | 0.076 | 2.622 | 2.775 | -0.774 |
| C6 | -1.836 | 1.209 | 0.325 | 0.285 | 0.397 | -0.094 |
| C7 | -3.022 | 0.359 | 0.647 | 0.012 | -0.134 | 0.035 |
| H8 | 3.674 | -1.723 | -0.704 | 0.008 | 0.009 | 0.000 |
| H9 | 4.322 | -0.014 | -0.978 | -0.001 | 0.005 | 0.000 |
| H10 | 2.121 | 0.909 | -0.544 | 0.019 | -0.051 | -0.001 |
| H11 | 1.328 | -2.065 | -0.138 | -0.002 | -0.017 | -0.001 |
| H12 | -0.865 | -1.345 | 0.301 | -0.037 | 0.062 | 0.005 |
| H13 | 0.377 | 1.786 | -0.207 | -3.266 | -3.279 | 0.959 |
| H14 | -2.021 | 2.276 | 0.290 | -0.017 | -0.038 | 0.004 |
| H15 | -3.809 | 0.509 | -0.092 | -0.003 | 0.016 | -0.025 |
| H16 | -2.786 | -0.701 | 0.676 | -0.018 | 0.019 | 0.007 |
| H17 | -3.439 | 0.639 | 1.615 | 0.023 | 0.004 | -0.011 |